# Acidities (calculated, isolated molecules, 298.15 K, from a machine-learned potential, ±1.8 kJ/mol)

## O=CC1C=C1C(=O)O

ion formed: atom | deprotonation enthalpy (kJ/mol)
O=CC1C=C1C(=O)[O-]: O | 1376.3

## O=[N+]([O-])C1C=C1

O=[N+]([O-])[C-]1C=C1: C | 1585.4

## O=[N+]([O-])C1C=C1CCO

O=[N+]([O-])C1C=C1CC[O-]: O | 1527.9
O=[N+]([O-])[C-]1C=C1CCO: C | 1550.1

## OB(O)C1C=C1

[O-]B(O)C1C=C1: O | 1513.6